Computed tautomeric equilibria (gas phase, 298.15 K, ±2 kJ/mol)

tautomer A: tautomer B; ΔH (A to B) (kJ/mol); ΔG (A to B) (kJ/mol); B at equilibrium (%)
- C#Cc1ccc(NC(C)=O)o1: C#Cc1ccc(NC(=C)O)o1; 100; 102; <1
- C#Cc1ccc(NC(C)=O)o1: C#Cc1ccc(N=C(C)O)o1; 29; 33; <1
- C#Cc1ccc(NC(C)=O)o1: C#CC1=CCC(=NC(C)=O)O1; 51; 53; <1
- C#Cc1ccc(NC(C)=O)o1: C#CC1=CCC(=NC(=C)O)O1; 125; 128; <1